# Calculated isomers (isolated molecules, 298.15 K)

## C8H12O3 (±2 kJ/mol)

isomer,relative enthalpy (kJ/mol)
C=CC/C=C/[C@@H](O)CC(=O)O,0.0
COC(=O)/C=C(\O)CC1CC1,7.1
O=C(O)/C=C/[C@@H](O)C1CCC1,18.5
C=C(C)CO/C=C\CC(=O)O,27.6
C=CCC(=O)/C=C/[C@@H](O)OC,105.8
C=C[C@@H](C=O)OC/C=C/CO,170.2

## C4H5FO (±0.7 kJ/mol)

isomer,relative enthalpy (kJ/mol)
C=C(O)/C=C/F,0.0
C=C(O)/C=C\F,3.7

## C9H11NO2 (±2 kJ/mol)

isomer,relative enthalpy (kJ/mol)
CC(=O)N/C(C)=C\c1ccco1,0.0
OCC/C(O)=C/c1ccncc1,20.0
OC/C=C(\O)Cc1ccncc1,32.5

## C8H11ClFN5O2S2 (±1.2 kJ/mol)

isomer,relative enthalpy (kJ/mol)
Cc1c(Cl)nnn1/C=N/[C@@H]1CCS[C@]1(F)S(N)(=O)=O,0.0
Cc1c(Cl)nnn1/C=N/[C@@H]1CCS[C@@]1(F)S(N)(=O)=O,3.4
Cc1c(Cl)nnn1/C=N\[C@@H]1CCS[C@@]1(F)S(N)(=O)=O,21.4
Cc1c(Cl)nnn1/C=N\[C@@H]1CCS[C@]1(F)S(N)(=O)=O,23.0

## C11H11NO2S (±1 kJ/mol)

isomer,relative enthalpy (kJ/mol)
CS(=O)(=O)/C=C/c1cccc(CC#N)c1,0.0
CS(=O)(=O)/C=C\c1cccc(CC#N)c1,15.8

## C8H8F3N7O3S (±4 kJ/mol)

isomer,relative enthalpy (kJ/mol)
O=C(O)n1cnc(NCc2n[nH]c(SCOC(F)(F)F)n2)n1,0.0
N#C[C@@H](NC(=O)NN)c1nnsc1C(=O)[C@H](N)OC(F)(F)F,146.5

## C8H13ClO2 (±0.9 kJ/mol)

isomer,relative enthalpy (kJ/mol)
COC(=O)[C@@H]1CCC[C@@H](Cl)C1,0.0
COC(=O)[C@@H]1CCC[C@H](Cl)C1,1.0

## C4H9NO4S (±1.9 kJ/mol)

isomer,relative enthalpy (kJ/mol)
CCN(C(=O)O)S(C)(=O)=O,0.0
CC(=O)NCOS(C)(=O)=O,15.7
CS(=O)(=O)CC(=O)NCO,31.0